Relaxed molecules, calculated positions (bohr). Atoms in the order of the SMILES, hydrogens last

N#CC(N)(N)Cc1cccs1:

Triple bond: N1#C2
Aromatic bonds: C7:C8, C7:S11, C8:C9, C9:C10, C10:S11

atom x y z
N1 -0.821 4.811 2.573
C2 -1.195 2.658 2.575
C3 -1.657 -0.123 2.503
N4 0.365 -1.577 3.620
N5 -3.879 -0.590 4.040
C6 -1.972 -0.917 -0.288
C7 0.327 -0.528 -1.885
C8 1.110 1.644 -3.053
C9 3.440 1.355 -4.356
C10 4.389 -1.037 -4.162
S11 2.458 -2.937 -2.395
H12 0.610 -1.042 5.440
H13 2.007 -1.321 2.672
H14 -5.395 0.361 3.369
H15 -4.260 -2.464 3.998
H16 -3.546 0.153 -1.079
H17 -2.505 -2.908 -0.255
H18 0.060 3.392 -2.963
H19 4.362 2.848 -5.394
H20 6.103 -1.781 -4.962

C=CCCCc1ccc(OC)cc1:

Double bond: C1=C2
Aromatic bonds: C6:C7, C6:C13, C7:C8, C8:C9, C9:C12, C12:C13

atom x y z
C1 0.003 -5.406 -3.733
C2 -0.092 -3.463 -5.330
C3 1.211 -0.982 -4.939
C4 -0.619 1.254 -5.037
C5 -2.588 1.220 -2.918
C6 -1.428 1.452 -0.331
C7 -1.382 -0.566 1.344
C8 -0.264 -0.371 3.727
C9 0.838 1.900 4.454
O10 1.977 2.310 6.723
C11 1.983 0.272 8.450
C12 0.809 3.954 2.794
C13 -0.308 3.720 0.446
H14 1.075 -5.290 -1.995
H15 -0.977 -7.156 -4.123
H16 -1.195 -3.645 -7.051
H17 2.633 -0.726 -6.415
H18 2.204 -1.001 -3.131
H19 -1.591 1.257 -6.860
H20 0.459 3.009 -4.935
H21 -3.674 -0.529 -3.019
H22 -3.915 2.771 -3.219
H23 -2.227 -2.344 0.790
H24 -0.271 -1.987 4.970
H25 2.914 0.964 10.141
H26 0.063 -0.316 8.913
H27 3.028 -1.340 7.699
H28 1.666 5.707 3.396
H29 -0.325 5.335 -0.813

CC(=O)CC(=O)CC(N)=O:

Double bonds: C2=O3, C5=O6, C8=O10

atom x y z
C1 -3.456 -2.309 -2.574
C2 -0.850 -1.982 -1.513
O3 0.952 -1.395 -2.799
C4 -0.556 -2.411 1.309
C5 1.913 -1.319 2.232
O6 3.654 -2.647 2.870
C7 2.155 1.546 2.427
C8 0.609 3.016 0.525
N9 1.948 4.394 -1.166
O10 -1.695 2.988 0.559
H11 -4.601 -0.723 -1.922
H12 -3.388 -2.322 -4.623
H13 -4.320 -4.041 -1.870
H14 -2.153 -1.554 2.286
H15 -0.544 -4.439 1.669
H16 4.157 2.003 2.369
H17 1.428 2.057 4.290
H18 3.778 3.996 -1.457
H19 0.971 5.142 -2.613